**Molecules heated until they break, 1.5 ps at each temperature, computed**

| SMILES | first breaks at (K) | bonds broken | pieces |
| --- | --- | --- | --- |
| N#CC12CC(PC34C5C6C7C5(F)C3C7([SiH2]C35CC7CC(CC(C7)C3)C5)C64)(C1)C2 | 4000 | 11 C–C and 4 C–H | C20H20FNPSi, C4H8 and H |
| COONNC12C3C4C1C1C4(F)C3C12SSSC#N | 1800 | O–O | C9H7FN3OS3 and CH3O |
| Sc1ccc2ccc3ccc(S)c4ccc1c2c34 | 4000 | C–H and C–S | C16H8S and H2S (hydrogen sulfide) |
| C[SiH]([SiH3])OOO | 2500 | O–O and Si–Si | CH4OSi, H3Si and HO2 |
| O=C(N[SiH3])c1ccc(-c2cc(-c3ccc(C(=O)N[SiH3])cc3)c(-c3ccc(C(=O)N[SiH3])cc3)c(-c3ccc(C(=O)N[SiH3])cc3)c2)cc1 | 4000 | N–Si and Si–H | C34H33N4O4Si4 and H |
| COOC(=O)C(F)(F)C1CCCC(O)C1 | 2500 | C–C and O–O | C7H11F2O, CH3O and CO2 |
| NC12CC(SSCc3ccc(C4CCCCC4)cc3)(C1)C2 | 4000 | 5 C–C, C–H and C–S | C10H10, C5H8NS2, C2H4, CH2 and H |
| O=S(=O)(SSNP)SSNP | 1800 | 2 S–S | 2 PH3NS2 and SO2 |
| BPc1ccc(C(C(C)(C)C)C(C)(C)C(=O)C#CC=O)cc1 | 3200 | C–C | C11H17BP and C7H7O2 |
| SC12C3(S)C4(S)C1(S)C1(S)C2(S)C3(S)C41S | 4000 | 4 C–C, 2 C–S and 3 S–H | C8H4S6, H2S, HS and H |
| BOC(=O)C12CC3(C=C)CC(C[N+](=O)[O-])(CC(OOC)(C3)C1)C2 | 2500 | O–O | C14H19BNO5 and CH3O |
| [N-]=[N+]=N/C=C/OC(=O)C1CCCC(C(=O)O/C=C/N=[N+]=[N-])C1 | 3200 | 2 N=N | C12H14N2O4 and 2 N2 (nitrogen) |
| O=C(O)CCSSS(=O)(=O)OOCl | 2500 | C–S, O–O and S–S | C3H5O2, SO3, S2 and ClO |
| FC12CC3(F)CC(F)(C1)CC(F)(C2)C3 | none up to 4000 | none | C10H12F4 |
| N#CC=CC1CC12CC2P[SiH2]OOC1CC1 | 2500 | 3 C–C, O–O and P–Si | C8H9NP, C3H5O and SiH2O |
| O=C(O)CBC1C(BC23CC4CC(CC(C4)C2)C3)CC1OC1CCCCC1 | 3200 | B–C and C–O | C14H21B and C8H15BO3 |
| O=C(O)NNC(=O)C12CC(CC34CC(C(=O)NNC(=O)O)(C3)C4)(C1)C2 | 4000 | 9 C–C, C–H, 2 C–N, N–H and 2 N–N | C6H7, C3H4, CH3NO2, CH2NO2, C2H2N and 4 other small pieces |
| O=[N+]([O-])SS[SiH2]CC1CC1 | 2500 | N–S | C4H9S2Si and NO2 |
| COSSNC(F)(F)C#CC12CC3CC(CC(C3)C1)C2 | 4000 | C–C, C–F, 2 C–H and N–S | C13H14F2N, CH3OS2 and 2 H |
| CC(C)(C)SS[Si]([SiH3])(SSC(C)(C)C)SSC(C)(C)C | 1800 | C–S | C8H21S6Si2 and C4H9 |